# Calculated reaction energies (gas phase, 298.15 K, ±0.5 kcal/mol)

reaction: type; reaction enthalpy (kcal/mol)
- hydrogen cyanide, C#N + CCN1C=CC=CC1 ⇌ N#CCN1C=CC=CC1 + methane, C: reverse of the exchange of groups with methane; -6.8
- N#CC(Cl)N1C=CC=CC1 + hydrogen chloride, Cl ⇌ N#CCN1C=CC=CC1 + chlorine, ClCl: reverse of the chlorination of a saturated carbon; 27.8
- NC(=O)CN1C=CC=CC1 ⇌ N#CCN1C=CC=CC1 + water, O: reverse of the addition of water to the C≡N bond; 21.2
- N#CCN1C=CC(Br)C(Br)C1 ⇌ N#CCN1C=CC=CC1 + bromine, BrBr: reverse of the addition of bromine to the C=C bond; 27.9
- O=C1NCC1(O)Cl + hydrogen chloride, Cl ⇌ O=C1NCC1O + chlorine, ClCl: reverse of the chlorination of a saturated carbon; 32.0
- O=C1CNC1=O + hydrogen, [H][H] ⇌ O=C1NCC1O: reverse of the loss of hydrogen from the alcohol; -19.3
- O=C1C=CN1 + water, O ⇌ O=C1NCC1O: reverse of the loss of water; -23.1
- O=C1NC(Cl)C1O + hydrogen chloride, Cl ⇌ O=C1NCC1O + chlorine, ClCl: reverse of the chlorination of a saturated carbon; 31.5
- cyclopropylcyclopropane, C1CC1C1CC1 ⇌ C1=C(C2CC2)C1 + hydrogen, [H][H]: reverse of the hydrogenation of the C=C bond; 51.6
- BrC1CC1(Br)C1CC1 ⇌ C1=C(C2CC2)C1 + bromine, BrBr: reverse of the addition of bromine to the C=C bond; 48.6
- OC1(C2CC2)CC1 ⇌ C1=C(C2CC2)C1 + water, O: reverse of the addition of water to the C=C bond; 34.2
- BrC1(C2CC2)CC1 ⇌ C1=C(C2CC2)C1 + hydrogen bromide, Br: reverse of the addition of hydrogen bromide to the C=C bond; 39.6
- CCOC + COC(C)=S ⇌ COCCC(=S)OC + methane, C: reverse of the exchange of groups with methane; -2.0
- CCCOC + COC=S ⇌ COCCC(=S)OC + methane, C: reverse of the exchange of groups with methane; -8.3
- COCCC(=S)OCCl + hydrogen chloride, Cl ⇌ COCCC(=S)OC + chlorine, ClCl: reverse of the chlorination of a saturated carbon; 27.4
- COC(=S)CC(Cl)OC + hydrogen chloride, Cl ⇌ COCCC(=S)OC + chlorine, ClCl: reverse of the chlorination of a saturated carbon; 34.3